**Calculated electron affinities of radicals (gas phase, 298.15 K, ±1.9 kJ/mol)**

{"radical": "N#C[CH]SCC(N)=O", "anion": "N#C[CH-]SCC(N)=O", "electron_affinity_kj_per_mol": 222.6}
{"radical": "N#CCS[CH]C(N)=O", "anion": "N#CCS[CH-]C(N)=O", "electron_affinity_kj_per_mol": 226.8}
{"radical": "N#CCSCC([NH])=O", "anion": "N#CCSCC([NH-])=O", "electron_affinity_kj_per_mol": 340.5}
{"radical": "N#C[CH]SCC=O", "anion": "N#C[CH-]SCC=O", "electron_affinity_kj_per_mol": 216.2}
{"radical": "N#CCS[CH]C=O", "anion": "N#CCS[CH-]C=O", "electron_affinity_kj_per_mol": 241.9}
{"radical": "N#C[CH]SCCN", "anion": "N#C[CH-]SCCN", "electron_affinity_kj_per_mol": 182.2}
{"radical": "N#C[CH]SCN", "anion": "N#C[CH-]SCN", "electron_affinity_kj_per_mol": 184.6}
{"radical": "N#C[CH]SCO", "anion": "N#C[CH-]SCO", "electron_affinity_kj_per_mol": 215.2}
{"radical": "N#C[CH]SCS", "anion": "N#C[CH-]SCS", "electron_affinity_kj_per_mol": 197.6}
{"radical": "N#CCSC[S]", "anion": "N#CCSC[S-]", "electron_affinity_kj_per_mol": 275.2}
{"radical": "[NH]C(=O)CSCC1CC1", "anion": "[NH-]C(=O)CSCC1CC1", "electron_affinity_kj_per_mol": 292.4}
{"radical": "NC(=O)[CH]SCC1CC1", "anion": "NC(=O)[CH-]SCC1CC1", "electron_affinity_kj_per_mol": 175.2}
{"radical": "[NH]C(=O)CSCC=O", "anion": "[NH-]C(=O)CSCC=O", "electron_affinity_kj_per_mol": 330.7}
{"radical": "NC(=O)[CH]SCC=O", "anion": "NC(=O)[CH-]SCC=O", "electron_affinity_kj_per_mol": 211.9}
{"radical": "NC(=O)CS[CH]C=O", "anion": "NC(=O)CS[CH-]C=O", "electron_affinity_kj_per_mol": 248.0}